**Electron affinities of radicals, computed (isolated molecules, 298.15 K, machine-learned potential, ±0.5 kcal/mol)**

{"radical": "C=CC=CC=CC([NH])=O", "anion": "C=CC=CC=CC([NH-])=O", "electron_affinity_kcal_per_mol": 69.5}
{"radical": "[C]#CC(C=C)S(C)=O", "anion": "[C-]#CC(C=C)S(C)=O", "electron_affinity_kcal_per_mol": 84.5}
{"radical": "C#C[C](C=C)S(C)=O", "anion": "C#C[C-](C=C)S(C)=O", "electron_affinity_kcal_per_mol": 45.6}
{"radical": "CSC(C)C[CH]C(=O)O", "anion": "CSC(C)C[CH-]C(=O)O", "electron_affinity_kcal_per_mol": 45.3}
{"radical": "CSC(C)CCC([O])=O", "anion": "CSC(C)CCC(=O)[O-]", "electron_affinity_kcal_per_mol": 80.9}
{"radical": "C=CCC[CH]S(C)(=O)=O", "anion": "C=CCC[CH-]S(C)(=O)=O", "electron_affinity_kcal_per_mol": 45.9}
{"radical": "[CH2]S(=O)(=O)CCCC=C", "anion": "C=CCCCS([CH2-])(=O)=O", "electron_affinity_kcal_per_mol": 52.2}
{"radical": "O=C(OCO)[C](O)O", "anion": "O=C(OCO)[C-](O)O", "electron_affinity_kcal_per_mol": 31.4}
{"radical": "[O]C(O)C(=O)OCO", "anion": "O=C(OCO)C([O-])O", "electron_affinity_kcal_per_mol": 69.2}
{"radical": "[O]CC1CN1Cl", "anion": "[O-]CC1CN1Cl", "electron_affinity_kcal_per_mol": 53.1}
{"radical": "NCC(=O)[CH]C(=O)O", "anion": "NCC(=O)[CH-]C(=O)O", "electron_affinity_kcal_per_mol": 78.4}
{"radical": "NCC(=O)CC([O])=O", "anion": "NCC(=O)CC(=O)[O-]", "electron_affinity_kcal_per_mol": 91.8}
{"radical": "[O]CC=CC=O", "anion": "O=CC=CC[O-]", "electron_affinity_kcal_per_mol": 58.1}
{"radical": "[CH2]C(=O)OC(C)CCN", "anion": "[CH2-]C(=O)OC(C)CCN", "electron_affinity_kcal_per_mol": 45.1}
{"radical": "CC(=O)OC(C)CC[NH]", "anion": "CC(=O)OC(C)CC[NH-]", "electron_affinity_kcal_per_mol": 22.3}
{"radical": "[CH2]C(=O)CCCC(C)C", "anion": "[CH2-]C(=O)CCCC(C)C", "electron_affinity_kcal_per_mol": 44.0}
{"radical": "CC(=O)[CH]CCC(C)C", "anion": "CC(=O)[CH-]CCC(C)C", "electron_affinity_kcal_per_mol": 42.0}